Enthalpies of homolysis (computed, gas phase, 298.15 K, ±0.4 kcal/mol):

CC(=O)C(O)CC#N

bond: radicals formed; enthalpy of homolysis (kcal/mol)
- C-C: [CH3] + N#CCC(O)[C]=O; 88.7
- C-C: C[C]=O + N#CC[CH]O; 81.5
- C-O: CC(=O)[CH]CC#N + [OH]; 89.8
- C-C: CC(=O)[CH]O + [CH2]C#N; 64.1
- C-C: [CH2]C(O)C(C)=O + [C]#N; 120.0
- C-H: [CH2]C(=O)C(O)CC#N + [H]; 95.7
- C-H: CC(=O)[C](O)CC#N + [H]; 82.0
- O-H: CC(=O)C([O])CC#N + [H]; 107.2
- C-H: CC(=O)C(O)[CH]C#N + [H]; 93.1

CSC(C)C(=O)O

- C-S: [CH3] + CC([S])C(=O)O; 75.2
- C-S: C[S] + C[CH]C(=O)O; 64.7
- C-C: CS[CH]C(=O)O + [CH3]; 75.3
- C-C: C[CH]SC + O=[C]O; 84.4
- C-O: CSC(C)[C]=O + [OH]; 108.2
- C-H: [CH2]SC(C)C(=O)O + [H]; 94.4
- C-H: CS[C](C)C(=O)O + [H]; 84.7
- C-H: [CH2]C(SC)C(=O)O + [H]; 100.6
- O-H: CSC(C)C([O])=O + [H]; 105.7